Computed bond strengths (isolated molecules, 298.15 K, some bonds left out, ±0.02 eV):

CC(C)(C)C(O)C(=O)OCC1CC1:

bond: radicals formed, bond dissociation enthalpy (eV)
O-H: CC(C)(C)C([O])C(=O)OCC1CC1 + hydrogen atom ([H]), 4.737
C-H: CC(C)(C)C(O)C(=O)OCC1[CH]C1 + hydrogen atom ([H]), 4.731
C-H: CC(C)(C)C(O)C(=O)OC[C]1CC1 + hydrogen atom ([H]), 4.657
C-H: [CH2]C(C)(C)C(O)C(=O)OCC1CC1 + hydrogen atom ([H]), 4.444
C-O: CC(C)(C)C(O)[C]=O + [O]CC1CC1, 4.368
C-C: [CH2]OC(=O)C(O)C(C)(C)C + [CH]1CC1, 4.340
C-H: CC(C)(C)C(O)C(=O)O[CH]C1CC1 + hydrogen atom ([H]), 4.198
C-O: CC(C)(C)[CH]C(=O)OCC1CC1 + hydroxyl radical ([OH]), 3.955
C-C: CC(C)(C)[CH]O + O=[C]OCC1CC1, 3.922
C-C: methyl radical ([CH3]) + C[C](C)C(O)C(=O)OCC1CC1, 3.760
C-H: CC(C)(C)[C](O)C(=O)OCC1CC1 + hydrogen atom ([H]), 3.672
C-C: tert-butyl radical (C[C](C)C) + O=C([CH]O)OCC1CC1, 3.165

FCCc1cccc(Cc2ccccc2)c1:

C-F: fluorine atom ([F]) + [CH2]Cc1cccc(Cc2ccccc2)c1, 4.928
C-H: FCCc1[c]ccc(Cc2ccccc2)c1 + hydrogen atom ([H]), 4.899
C-H: FCCc1cccc(Cc2cc[c]cc2)c1 + hydrogen atom ([H]), 4.898
C-H: FCCc1cc[c]c(Cc2ccccc2)c1 + hydrogen atom ([H]), 4.897
C-H: FCCc1[c]c(Cc2ccccc2)ccc1 + hydrogen atom ([H]), 4.888
C-H: FCCc1cccc(Cc2[c]cccc2)c1 + hydrogen atom ([H]), 4.882
C-H: FCCc1c[c]cc(Cc2ccccc2)c1 + hydrogen atom ([H]), 4.882
C-H: FCCc1cccc(Cc2c[c]ccc2)c1 + hydrogen atom ([H]), 4.877
C-C: [CH2]CF + [c]1cccc(Cc2ccccc2)c1, 4.499
C-H: F[CH]Cc1cccc(Cc2ccccc2)c1 + hydrogen atom ([H]), 4.333
C-C: FCCc1c[c]ccc1 + benzyl radical ([CH2]c1ccccc1), 3.938
C-C: [CH2]c1cccc(CCF)c1 + phenyl radical ([c]1ccccc1), 3.933
C-H: FC[CH]c1cccc(Cc2ccccc2)c1 + hydrogen atom ([H]), 3.894
C-H: FCCc1cccc([CH]c2ccccc2)c1 + hydrogen atom ([H]), 3.626
C-C: [CH2]F + [CH2]c1cccc(Cc2ccccc2)c1, 3.470

CC(=O)Oc1nccc(N(C)C)n1:

C-H: CC(=O)Oc1nc[c]c(N(C)C)n1 + hydrogen atom ([H]), 4.929
C-H: CC(=O)Oc1n[c]cc(N(C)C)n1 + hydrogen atom ([H]), 4.686
C-N: CC(=O)Oc1n[c]ccn1 + C[N]C, 4.378
C-O: CC([O])=O + CN(C)c1ccn[c]n1, 4.369
C-H: [CH2]C(=O)Oc1nccc(N(C)C)n1 + hydrogen atom ([H]), 4.283
C-C: methyl radical ([CH3]) + CN(C)c1ccnc(O[C]=O)n1, 3.995
C-H: [CH2]N(C)c1ccnc(OC(C)=O)n1 + hydrogen atom ([H]), 3.966
C-O: acetyl radical (C[C]=O) + CN(C)c1ccnc([O])n1, 3.734
C-N: C[N]c1ccnc(OC(C)=O)n1 + methyl radical ([CH3]), 3.458

CS(=O)(=O)c1cccc(C(=O)CC#N)c1:

C-H: CS(=O)(=O)c1[c]ccc(C(=O)CC#N)c1 + hydrogen atom ([H]), 4.994
C-H: CS(=O)(=O)c1cc[c]c(C(=O)CC#N)c1 + hydrogen atom ([H]), 4.930
C-H: CS(=O)(=O)c1c[c]cc(C(=O)CC#N)c1 + hydrogen atom ([H]), 4.924
C-H: CS(=O)(=O)c1[c]c(C(=O)CC#N)ccc1 + hydrogen atom ([H]), 4.883
C-C: [CH2]C(=O)c1cccc(S(C)(=O)=O)c1 + [C]#N, 4.860
C-H: [CH2]S(=O)(=O)c1cccc(C(=O)CC#N)c1 + hydrogen atom ([H]), 4.533
C-C: CS(=O)(=O)c1c[c]ccc1 + N#CC[C]=O, 4.341
C-H: CS(=O)(=O)c1cccc(C(=O)[CH]C#N)c1 + hydrogen atom ([H]), 3.925
C-S: C[S](=O)=O + N#CCC(=O)c1c[c]ccc1, 3.600
C-C: CS(=O)(=O)c1cccc([C]=O)c1 + [CH2]C#N, 3.289
C-S: methyl radical ([CH3]) + N#CCC(=O)c1cccc([S](=O)=O)c1, 3.176

CC(=O)CNS(=O)(=O)c1cccc(C(C)(C)C)c1:

C-H: CC(=O)CNS(=O)(=O)c1[c]ccc(C(C)(C)C)c1 + hydrogen atom ([H]), 4.976
C-H: CC(=O)CNS(=O)(=O)c1[c]c(C(C)(C)C)ccc1 + hydrogen atom ([H]), 4.892
C-H: CC(=O)CNS(=O)(=O)c1c[c]cc(C(C)(C)C)c1 + hydrogen atom ([H]), 4.887
C-H: CC(=O)CNS(=O)(=O)c1cc[c]c(C(C)(C)C)c1 + hydrogen atom ([H]), 4.843
N-H: CC(=O)C[N]S(=O)(=O)c1cccc(C(C)(C)C)c1 + hydrogen atom ([H]), 4.562
C-H: [CH2]C(C)(C)c1cccc(S(=O)(=O)NCC(C)=O)c1 + hydrogen atom ([H]), 4.432
C-C: CC(=O)CNS(=O)(=O)c1c[c]ccc1 + tert-butyl radical (C[C](C)C), 4.338
C-H: [CH2]C(=O)CNS(=O)(=O)c1cccc(C(C)(C)C)c1 + hydrogen atom ([H]), 4.195
C-C: methyl radical ([CH3]) + CC(C)(C)c1cccc(S(=O)(=O)NC[C]=O)c1, 3.777
C-S: CC(=O)CN[S](=O)=O + CC(C)(C)c1c[c]ccc1, 3.766
C-N: [CH2]C(C)=O + CC(C)(C)c1cccc(S([NH])(=O)=O)c1, 3.705
C-H: CC(=O)[CH]NS(=O)(=O)c1cccc(C(C)(C)C)c1 + hydrogen atom ([H]), 3.612
C-C: acetyl radical (C[C]=O) + [CH2]NS(=O)(=O)c1cccc(C(C)(C)C)c1, 3.493
C-C: C[C](C)c1cccc(S(=O)(=O)NCC(C)=O)c1 + methyl radical ([CH3]), 3.315
N-S: CC(=O)C[NH] + CC(C)(C)c1cccc([S](=O)=O)c1, 3.271

CS(=O)C1CC=CC(=O)C1:

C-H: CS(=O)C1CC=[C]C(=O)C1 + hydrogen atom ([H]), 4.921
C-H: CS(=O)C1C[C]=CC(=O)C1 + hydrogen atom ([H]), 4.714
C-H: [CH2]S(=O)C1CC=CC(=O)C1 + hydrogen atom ([H]), 4.363
C-H: CS(=O)[C]1CC=CC(=O)C1 + hydrogen atom ([H]), 4.157
C-H: CS(=O)C1[CH]C(=O)C=CC1 + hydrogen atom ([H]), 4.042
C-H: CS(=O)C1[CH]C=CC(=O)C1 + hydrogen atom ([H]), 3.618
C-S: methyl radical ([CH3]) + O=[S]C1CC=CC(=O)C1, 2.358
C-S: C[S]=O + O=C1C=CC[CH]C1, 2.278

CC(=O)Nc1cccc(N(C)C)n1:

C-H: CC(=O)Nc1[c]ccc(N(C)C)n1 + hydrogen atom ([H]), 5.009
C-H: CC(=O)Nc1cc[c]c(N(C)C)n1 + hydrogen atom ([H]), 4.875
C-H: CC(=O)Nc1c[c]cc(N(C)C)n1 + hydrogen atom ([H]), 4.861
C-N: CC([NH])=O + CN(C)c1ccc[c]n1, 4.770
N-H: CC(=O)[N]c1cccc(N(C)C)n1 + hydrogen atom ([H]), 4.421
C-H: [CH2]C(=O)Nc1cccc(N(C)C)n1 + hydrogen atom ([H]), 4.243
C-N: CC(=O)Nc1ccc[c]n1 + C[N]C, 4.180
C-H: [CH2]N(C)c1cccc(NC(C)=O)n1 + hydrogen atom ([H]), 3.937
C-C: methyl radical ([CH3]) + CN(C)c1cccc(N[C]=O)n1, 3.815
C-N: acetyl radical (C[C]=O) + CN(C)c1cccc([NH])n1, 3.716
C-N: C[N]c1cccc(NC(C)=O)n1 + methyl radical ([CH3]), 3.185